Computed electron affinities of radicals (gas phase, 298.15 K, machine-learned potential, ±0.02 eV):

radical,anion,electron affinity (eV)
N=C([CH]C=O)OCO,N=C([CH-]C=O)OCO,2.938
N=C(CCC[O])OCC(F)F,N=C(CCC[O-])OCC(F)F,2.682
N=C(CCC[O])OCC1CCC1,N=C(CCC[O-])OCC1CCC1,2.380
[NH]CCC(=N)OCc1ccc(C(F)(F)F)cc1,N=C(CC[NH-])OCc1ccc(C(F)(F)F)cc1,1.546